## Computed heats of reaction (gas phase, 298.15 K, ±0.7 kcal/mol)

reaction: type | ΔH (kcal/mol) | Gibbs energy of reaction (kcal/mol)
- C#CCC(O)(C=CCC(C)C)OC ⇌ C#CCC(=O)C=CCC(C)C + CO: reverse of the addition of methanol to the carbonyl group | 7.9 | -5.1
- CC(F)(F)F + CN(C)C(=O)CN ⇌ CN(CC(F)(F)F)C(=O)CN + C: reverse of the exchange of groups with methane | -0.5 | 2.0
- ONc1nnc(Cl)[nH]1 + Cl ⇌ ONc1nnc[nH]1 + ClCl: reverse of the chlorination of the aromatic ring | 25.9 | 25.5
- CCCNC(=O)C(N)(Cl)NC(C)=O + Cl ⇌ CCCNC(=O)C(N)NC(C)=O + ClCl: reverse of the chlorination of a saturated carbon | 28.6 | 27.5
- C#CC(C)(C)C + CCl ⇌ C#CC(C)(C)CCl + C: reverse of the exchange of groups with methane | -4.0 | -3.3
- NC(=O)c1ccc(C(=O)OCCl)nn1 + Cl ⇌ COC(=O)c1ccc(C(N)=O)nn1 + ClCl: reverse of the chlorination of a saturated carbon | 27.4 | 26.4